## Conformers (computed, gas phase, atoms numbered as in the SMILES, hydrogens last, ±0.004 eV)

### FC(F)(F)O[C@H]1C=CCC1

conformer	shape	ΔE (eV)
1	F1-C2-O5-C6 -64°; C2-O5-C6-C7 149°	0.000
2	F1-C2-O5-C6 65°; C2-O5-C6-C7 97°	0.007
3	F1-C2-O5-C6 -168°; C2-O5-C6-C7 -43°	0.074
4	F1-C2-O5-C6 41°; C2-O5-C6-C7 -72°	0.153

17
FC(F)(F)O[C@H]1C=CCC1 conformer 1, 0.000 eV
F 0.9640 1.3872 -2.7165
C 0.2074 1.8245 -1.6991
F 0.3985 3.1266 -1.5782
F -1.0665 1.6214 -2.0702
O 0.5116 1.2382 -0.5419
C 0.2715 -0.2007 -0.4907
C 1.2929 -0.7768 0.4400
C 0.7455 -1.1121 1.6085
C -0.7318 -0.8402 1.6485
C -1.0663 -0.5260 0.1805
H 0.3434 -0.5820 -1.5072
H 2.3393 -0.8387 0.1835
H 1.2939 -1.5082 2.4512
H -1.3005 -1.6904 2.0234
H -0.9436 0.0015 2.3105
H -1.4826 -1.4109 -0.2995
H -1.7766 0.2866 0.0573

17
FC(F)(F)O[C@H]1C=CCC1 conformer 2, 0.007 eV
F -2.4005 -1.0274 1.8099
C -1.1160 -0.9116 2.1769
F -1.0074 0.2819 2.7803
F -0.8599 -1.8512 3.0695
O -0.2739 -1.0527 1.1537
C -0.3532 -0.0215 0.1361
C 0.6850 1.0462 0.3207
C 1.3302 1.2858 -0.8208
C 0.8334 0.4181 -1.9456
C 0.0012 -0.6469 -1.2123
H -1.3646 0.3869 0.1553
H 0.8267 1.5597 1.2592
H 2.0944 2.0384 -0.9498
H 0.2185 1.0047 -2.6315
H 1.6412 -0.0151 -2.5337
H -0.8755 -0.9769 -1.7636
H 0.6205 -1.5183 -1.0042

17
FC(F)(F)O[C@H]1C=CCC1 conformer 3, 0.074 eV
F -0.9462 -0.9986 -3.1015
C -0.3186 -0.4492 -2.0713
F 0.8157 0.0906 -2.5340
F -1.0706 0.5691 -1.6275
O -0.1157 -1.3958 -1.1557
C 0.3186 -1.0183 0.1874
C 1.3817 0.0384 0.2216
C 0.9471 1.1480 0.8197
C -0.4782 1.0422 1.2801
C -0.8096 -0.4443 1.0606
H 0.6685 -1.9777 0.5573
H 2.3584 -0.1044 -0.2144
H 1.5383 2.0437 0.9463
H -1.1168 1.7038 0.6933
H -0.5909 1.3317 2.3244
H -0.8021 -0.9694 2.0141
H -1.7794 -0.6097 0.5994

17
FC(F)(F)O[C@H]1C=CCC1 conformer 4, 0.153 eV
F 0.1023 -0.3871 2.2700
C 1.3159 0.0579 1.9300
F 2.1918 -0.4231 2.8005
F 1.2923 1.3898 2.0883
O 1.6984 -0.3122 0.7066
C 0.7606 -0.2846 -0.3969
C -0.2958 -1.3523 -0.3537
C -1.4440 -0.8966 -0.8511
C -1.3447 0.5490 -1.2617
C -0.0378 1.0096 -0.5911
H 1.4335 -0.4594 -1.2360
H -0.0879 -2.3606 -0.0290
H -2.3351 -1.4902 -0.9942
H -1.2844 0.6289 -2.3497
H -2.2037 1.1390 -0.9455
H -0.2724 1.4401 0.3786
H 0.5111 1.7517 -1.1651

### FC(F)(F)O[C@H]1CCC=C1[C@@H]1CO1

conformer	shape	ΔE (eV)
1	F1-C2-O5-C6 -175°; C2-O5-C6-C7 90°; C9-C10-C11-C12 71°	0.000
2	F1-C2-O5-C6 -56°; C2-O5-C6-C7 101°; C9-C10-C11-C12 -39°	0.040
3	F1-C2-O5-C6 -55°; C2-O5-C6-C7 91°; C9-C10-C11-C12 -33°	0.053
4	F1-C2-O5-C6 -59°; C2-O5-C6-C7 121°; C9-C10-C11-C12 -30°	0.068
5	F1-C2-O5-C6 166°; C2-O5-C6-C7 -71°; C9-C10-C11-C12 59°	0.085

### FC(F)(F)O[C@H]1CCC=C1[SiH3]

conformer	shape	ΔE (eV)
1	F1-C2-O5-C6 64°; C2-O5-C6-C7 101°	0.000
2	F1-C2-O5-C6 47°; C2-O5-C6-C7 -71°	0.096